Electron affinities of radicals (computed, isolated molecules, 298.15 K, ±0.5 kcal/mol):

radical	anion	electron affinity (kcal/mol)
CC(C)[CH]C(=O)ON=Cc1ccncc1	CC(C)[CH-]C(=O)ON=Cc1ccncc1	49.7
CC=NOC(=O)[CH]Cl	CC=NOC(=O)[CH-]Cl	47.9
CC=NOC(=O)[CH]O	CC=NOC(=O)[CH-]O	30.7
CC=NOC(=O)C[O]	CC=NOC(=O)C[O-]	53.7